Geometry, computed (isolated molecules, Å, at the energy minimum):

24
C10H12O2
C -2.8597 2.0453 3.1429
H -4.1892 2.5520 1.5095
C -0.5533 0.5324 -0.3031
C -2.4845 1.6101 0.7126
C 3.2411 -3.0347 -3.0054
C 2.6307 -2.6133 -1.8994
H 1.2035 -0.2395 0.7010
H 3.4228 -0.6449 -1.9786
H 0.9072 -0.4094 -2.3401
C -3.2356 2.0935 1.7229
C -1.1954 0.9686 0.8013
C 2.7183 -1.2121 -1.3656
H -3.5101 2.5353 4.8202
H 3.1382 -4.0528 -3.3514
H -0.7510 0.8447 1.7782
O -3.8255 2.6016 3.9106
H 3.8637 -2.3698 -3.5899
H 3.1062 -1.2260 -0.3449
H 2.0082 -3.3003 -1.3367
H -2.8908 1.7115 -0.2883
H -1.0168 0.6661 -1.2762
O -1.8500 1.5885 3.6240
C 1.3813 -0.5363 -1.3714
C 0.7407 -0.1105 -0.2721

Structure: C=CC/C=C/C=C/C=C\C(=O)O

24
C10H12O2
C -1.4441 -0.1188 1.0934
H 2.2878 -1.5123 0.6248
C -0.1861 -0.5976 0.9534
H 2.9707 0.9632 -1.0829
C -1.9238 1.0853 0.4545
H 0.0602 -1.5135 1.4790
C 2.1050 -0.5828 0.0939
O -5.3529 1.8671 1.2646
H 4.6134 -0.5846 -2.3216
H -2.1428 -0.6557 1.7157
H -3.3829 2.5377 0.0260
C -4.2540 1.0841 1.3720
H -1.2290 1.6149 -0.1850
H 2.1457 -2.3251 -1.8138
C -3.1531 1.6295 0.5629
C 0.8896 -0.0205 0.1736
H 0.7120 0.9019 -0.3666
H -6.0272 1.4517 1.8159
C 3.2425 -0.0214 -0.6933
O -4.2470 0.0887 2.0557
H 3.4561 -2.5563 -3.0956
C 3.6976 -0.8949 -1.8312
C 3.0663 -1.9837 -2.2669
H 4.0960 0.1431 -0.0283

Structure: C=CC/C=C/C=C\C=C/C(=O)O

27
C11H14O2
H 3.1589 -1.0576 0.6616
H 4.9825 -4.3122 -1.6220
H -1.1117 1.2224 1.9306
C 0.5322 -0.3178 0.4471
C -3.7942 3.6386 -0.1971
H 6.4025 -3.3497 -1.1241
C -0.7658 -0.0438 0.2045
C 1.3288 -1.1558 -0.4139
O 2.9109 -2.8213 -2.1249
C -1.5838 0.7965 1.0506
H -1.2371 -0.4714 -0.6748
H -3.1958 2.2079 2.5655
H -4.9931 3.7346 1.5079
H -3.0270 3.1228 -0.7583
C -2.8730 1.0670 0.7993
H -4.1932 4.5493 -0.6188
C -4.2291 3.1797 0.9751
C 5.4168 -3.3170 -1.5734
C 2.6223 -1.4430 -0.1943
H 5.4640 -2.9021 -2.5769
H 0.8567 -1.5798 -1.2935
O 4.6341 -2.4752 -0.7225
C -3.7370 1.9313 1.6569
C 3.3603 -2.3110 -1.1267
H -3.3324 0.6451 -0.0896
H -4.6081 1.3576 1.9878
H 1.0114 0.1049 1.3239

Structure: C=CC/C=C/C=C/C=C/C(=O)OC

27
C11H14O2
H -1.6821 0.2192 -2.9489
C -0.3195 1.1809 -0.9306
O 1.3311 -3.1076 1.6419
H 0.6681 -0.9182 0.5853
H 1.6779 -4.5668 3.7592
H -1.3481 1.6298 -3.9524
H -3.2812 2.8358 -4.6998
H -3.7416 1.3996 -2.0333
H 1.6144 1.7585 1.8695
H -4.8400 2.7776 -3.7086
H -0.9054 2.9814 -1.8298
H 0.4548 2.8830 0.1358
H 3.2747 -4.3036 4.5155
C 1.8709 -2.3352 2.3977
C 1.8395 -0.8663 2.2962
C -0.9500 1.8971 -1.8738
H -0.3733 0.0994 -0.9744
H 2.3688 -0.3004 3.0501
C 0.4318 1.7993 0.1420
H 3.1376 -4.6029 2.7598
C -1.7558 1.3079 -2.9912
C -3.1953 1.7297 -2.9101
C -3.8053 2.4878 -3.8191
O 2.5933 -2.7277 3.4631
C 2.6716 -4.1462 3.6289
C 1.1694 -0.2724 1.2952
C 1.0937 1.1602 1.1318

Structure: C=CC/C=C/C=C\C=C\C(=O)OC